# Conformers (computed, isolated molecules, atoms numbered as in the SMILES, hydrogens last, ±0.1 kcal/mol)

## O=C(N[C@@H]1C[C@H]2CCC[C@@H]2N1)N1CCCc2ccccc21

conformer: shape, relative energy (kcal/mol)
- 1: O1-C2-N3-C4 9°; C2-N3-C4-C5 -84°; O1-C2-N12-C13 -12°, 0.00
- 2: O1-C2-N3-C4 0°; C2-N3-C4-C5 -77°; O1-C2-N12-C13 13°, 0.14
- 3: O1-C2-N3-C4 20°; C2-N3-C4-C5 -127°; O1-C2-N12-C13 26°, 0.19
- 4: O1-C2-N3-C4 8°; C2-N3-C4-C5 -85°; O1-C2-N12-C13 154°, 2.31

## O=C(N[C@@H]1C[C@H]2CCC[C@H]2N1)N1CCCc2ccccc21

- 1: O1-C2-N3-C4 -7°; C2-N3-C4-C5 -180°; O1-C2-N12-C13 12°, 0.00
- 2: O1-C2-N3-C4 -8°; C2-N3-C4-C5 -80°; O1-C2-N12-C13 22°, 0.30
- 3: O1-C2-N3-C4 -6°; C2-N3-C4-C5 69°; O1-C2-N12-C13 13°; hydrogen bond N11-H···O1 2.18 Å, 1.71
- 4: O1-C2-N3-C4 -136°; C2-N3-C4-C5 -154°; O1-C2-N12-C13 22°, 3.26
- 5: O1-C2-N3-C4 8°; C2-N3-C4-C5 -79°; O1-C2-N12-C13 153°, 4.05

## N#CCC=C=CN

- 1: C2-C3-C4-C5 125°; C5-C6-N7-H12 -145°, 0.00
- 2: C2-C3-C4-C5 121°; C5-C6-N7-H12 17°, 0.08
- 3: C2-C3-C4-C5 124°; C5-C6-N7-H12 145°, 0.15

## FCCC(=S)OCF

- 1: F1-C2-C3-C4 64°; C2-C3-C4-S5 62°; C3-C4-O6-C7 179°; C4-O6-C7-F8 81°, 0.00
- 2: F1-C2-C3-C4 -179°; C2-C3-C4-S5 -101°; C3-C4-O6-C7 -175°; C4-O6-C7-F8 81°, 0.29
- 3: F1-C2-C3-C4 -64°; C2-C3-C4-S5 119°; C3-C4-O6-C7 177°; C4-O6-C7-F8 -82°, 0.57
- 4: F1-C2-C3-C4 -65°; C2-C3-C4-S5 -80°; C3-C4-O6-C7 -2°; C4-O6-C7-F8 76°, 5.10
- 5: F1-C2-C3-C4 -180°; C2-C3-C4-S5 79°; C3-C4-O6-C7 -13°; C4-O6-C7-F8 72°, 6.67

## CC(C)(C)CNC(=O)CS

- 1: C1-C2-C5-N6 -60°; C2-C5-N6-C7 103°; C5-N6-C7-O8 0°; N6-C7-C9-S10 18°; C7-C9-S10-H25 71°, 0.00
- 2: C1-C2-C5-N6 -61°; C2-C5-N6-C7 102°; C5-N6-C7-O8 0°; N6-C7-C9-S10 -13°; C7-C9-S10-H25 -72°, 0.05
- 3: C1-C2-C5-N6 180°; C2-C5-N6-C7 98°; C5-N6-C7-O8 4°; N6-C7-C9-S10 101°; C7-C9-S10-H25 55°, 1.21

## CCS(=O)(=O)c1cnc(S(N)(=O)=O)c(NCCCS(C)(=O)=O)n1

- 1: C1-C2-S3-O4 -178°; C2-S3-C6-C7 -95°; N8-C9-S10-N11 79°; C9-S10-N11-H30 -68°; C9-C14-N15-C16 -179°; hydrogen bond N11-H···O22 2.00 Å; hydrogen bond N15-H···O13 1.89 Å, 0.00
- 2: C1-C2-S3-O4 177°; C2-S3-C6-C7 -127°; N8-C9-S10-N11 28°; C9-S10-N11-H30 -62°; C9-C14-N15-C16 -178°; hydrogen bond N15-H···O12 2.05 Å, 1.60
- 3: C1-C2-S3-O4 178°; C2-S3-C6-C7 -127°; N8-C9-S10-N11 -128°; C9-S10-N11-H30 -174°; C9-C14-N15-C16 -167°, 2.00
- 4: C1-C2-S3-O4 48°; C2-S3-C6-C7 123°; N8-C9-S10-N11 101°; C9-S10-N11-H30 -120°; C9-C14-N15-C16 -178°; hydrogen bond N11-H···O21 1.97 Å; hydrogen bond N15-H···O13 1.96 Å, 2.02
- 5: C1-C2-S3-O4 -176°; C2-S3-C6-C7 128°; N8-C9-S10-N11 -45°; C9-S10-N11-H30 100°; C9-C14-N15-C16 -178°; hydrogen bond N15-H···O12 1.96 Å, 2.54